Calculated positions (Å) and forces (eV/Å, ±0.009), one bond to hydrogen stretched or pressed. Atoms in the order of the SMILES, hydrogens last

molecule,bond,relaxed length (Å),length (Å),"force on H, away from its neighbour (eV/Å)",energy above the relaxed shape (eV)
FC(F)(F)[C@@H]1CC[C@@H](c2cccs2)C1,C8–H20,1.10,1.00,3.60,0.14

FC(F)(F)[C@@H]1CC[C@@H](c2cccs2)C1

Positions:
F1 0.18 -1.73 -3.26
C2 -0.70 -1.84 -2.25
F3 -1.92 -1.63 -2.77
F4 -0.66 -3.11 -1.84
C5 -0.40 -0.88 -1.13
C6 -0.40 0.60 -1.58
C7 0.88 1.20 -0.99
C8 1.29 0.25 0.14
C9 0.50 0.47 1.40
C10 -0.45 1.42 1.67
C11 -0.99 1.31 2.98
C12 -0.44 0.28 3.69
S13 0.73 -0.55 2.76
C14 0.97 -1.12 -0.49
H15 -1.18 -1.05 -0.39
H16 -0.41 0.68 -2.67
H17 -1.29 1.10 -1.22
H18 0.75 2.23 -0.65
H19 1.67 1.20 -1.74
H20 2.27 0.32 0.34
H21 -0.76 2.17 0.96
H22 -1.75 1.96 3.38
H23 -0.66 -0.02 4.70
H24 1.71 -1.34 -1.27
H25 0.97 -1.94 0.22

Forces:
F1 0.00 0.00 0.01
C2 0.00 -0.01 -0.01
F3 0.01 0.00 0.00
F4 0.00 0.00 0.00
C5 0.01 0.02 -0.02
C6 -0.01 -0.02 -0.02
C7 -0.06 -0.03 0.00
C8 -3.33 -0.25 -0.69
C9 -0.06 0.00 0.02
C10 -0.01 0.01 0.03
C11 0.01 -0.01 -0.01
C12 -0.01 0.03 -0.01
S13 0.00 0.00 -0.02
C14 -0.08 -0.01 -0.03
H15 -0.01 -0.01 0.00
H16 -0.01 0.00 0.00
H17 0.01 0.00 0.00
H18 0.00 0.01 0.00
H19 0.01 0.00 -0.01
H20 3.52 0.27 0.73
H21 0.00 0.00 -0.01
H22 0.00 -0.01 0.00
H23 0.00 -0.01 0.02
H24 0.01 0.00 0.00
H25 0.00 0.00 0.01